**Conformers of COc1ccc(/N=C\C2CCCCC2)c(OC(F)(F)F)c1, calculated (gas phase, atoms numbered as in the SMILES, hydrogens last, ±0.4 kJ/mol)**

conformer	shape	ΔE (kJ/mol)
1	C1-O2-C3-C4 179°; C5-C6-N7-C8 118°; N7-C8-C9-C10 -112°; C6-C15-O16-C17 -100°; C15-O16-C17-F18 55°; C8 on C9 equatorial	0.0
2	C1-O2-C3-C4 1°; C5-C6-N7-C8 118°; N7-C8-C9-C10 -110°; C6-C15-O16-C17 -101°; C15-O16-C17-F18 -68°; C8 on C9 equatorial	1.3
3	C1-O2-C3-C4 -2°; C5-C6-N7-C8 59°; N7-C8-C9-C10 -161°; C6-C15-O16-C17 102°; C15-O16-C17-F18 62°; C8 on C9 equatorial	13.3
4	C1-O2-C3-C4 -180°; C5-C6-N7-C8 107°; N7-C8-C9-C10 -13°; C6-C15-O16-C17 159°; C15-O16-C17-F18 70°; C8 on C9 equatorial	17.9